# Calculated heats of reaction (gas phase, 298.15 K, ±2 to 5 kJ/mol)

reaction: type | reaction enthalpy (kJ/mol) | ΔG (kJ/mol)
c1nnc2c(n1)CC(CCCc1cscn1)CCN2 + chlorine (ClCl) → ClC1(CCCc2cscn2)CCNc2nncnc2C1 + hydrogen chloride (Cl): chlorination of a saturated carbon | -134 | -131
c1nnc2c(n1)CC(CCCc1cscn1)CCN2 + nitric acid (O[N+](=O)[O-]) → O=[N+]([O-])c1nc(CCCC2CCNc3nncnc3C2)cs1 + water (O): nitration of the aromatic ring with nitric acid | -103 | -93
c1nnc2c(n1)CC(CCCc1cscn1)CCN2 + chlorine (ClCl) → Clc1nc(CCCC2CCNc3nncnc3C2)cs1 + hydrogen chloride (Cl): chlorination of the aromatic ring | -108 | -105
c1nnc2c(n1)CC(CCCc1cscn1)CCN2 + nitric acid (O[N+](=O)[O-]) → O=[N+]([O-])c1nnc2c(n1)CC(CCCc1cscn1)CCN2 + water (O): nitration of the aromatic ring with nitric acid | -98 | -94
c1nnc2c(n1)CC(CCCc1cscn1)CCN2 + methane (C) → CCC1CCNc2nncnc2C1 + CCc1cscn1: exchange of groups with methane | 15 | -1
c1nnc2c(n1)CC(CCCc1cscn1)CCN2 + chlorine (ClCl) → ClC1CNc2nncnc2CC1CCCc1cscn1 + hydrogen chloride (Cl): chlorination of a saturated carbon | -130 | -126
c1nnc2c(n1)CC(CCCc1cscn1)CCN2 + methane (C) → CCCC1CCNc2nncnc2C1 + Cc1cscn1: exchange of groups with methane | 15 | -2
c1nnc2c(n1)CC(CCCc1cscn1)CCN2 + chlorine (ClCl) → Clc1scnc1CCCC1CCNc2nncnc2C1 + hydrogen chloride (Cl): chlorination of the aromatic ring | -100 | -95
CC(=O)SCC1CC1 + hydrogen ([H][H]) → CCCCSC(C)=O: opening of the three-membered ring with hydrogen | -152 | -120
CC(=O)SCC1CC1 + methane (C) → methylcyclopropane (CC1CC1) + CSC(C)=O: exchange of groups with methane | 16 | 6
CC(=O)SCC1CC1 + hydrogen ([H][H]) → CC(=O)SCC(C)C: opening of the three-membered ring with hydrogen | -160 | -126
CC(=O)SCC1CC1 + methane (C) → ethane (CC) + O=CSCC1CC1: exchange of groups with methane | 42 | 41
CC(=O)SCC1CC1 + hydrogen peroxide (OO) → CC(=O)S(=O)CC1CC1 + water (O): oxidation of the sulfur atom with hydrogen peroxide | -173 | -168
CC(=O)SCC1CC1 + chlorine (ClCl) → O=C(CCl)SCC1CC1 + hydrogen chloride (Cl): chlorination of a saturated carbon | -96 | -92
N=C(CB(O)O)OCc1ccc([N+](=O)[O-])cc1 + hydrogen ([H][H]) → NC(CB(O)O)OCc1ccc([N+](=O)[O-])cc1: hydrogenation of the C=N bond | -53 | -16
N=C(CB(O)O)OCc1ccc([N+](=O)[O-])cc1 + methane (C) → CB(O)O + CC(=N)OCc1ccc([N+](=O)[O-])cc1: exchange of groups with methane | 17 | 1
N=C(CB(O)O)OCc1ccc([N+](=O)[O-])cc1 + chlorine (ClCl) → N=C(CB(O)O)OCc1ccc([N+](=O)[O-])c(Cl)c1 + hydrogen chloride (Cl): chlorination of the aromatic ring | -93 | -90
N=C(CB(O)O)OCc1ccc([N+](=O)[O-])cc1 + nitric acid (O[N+](=O)[O-]) → N=C(CB(O)O)OCc1ccc([N+](=O)[O-])c([N+](=O)[O-])c1 + water (O): nitration of the aromatic ring with nitric acid | -79 | -72
N=C(CB(O)O)OCc1ccc([N+](=O)[O-])cc1 + chlorine (ClCl) → N=C(OCc1ccc([N+](=O)[O-])cc1)C(Cl)B(O)O + hydrogen chloride (Cl): chlorination of a saturated carbon | -103 | -99
N=C(CB(O)O)OCc1ccc([N+](=O)[O-])cc1 + chlorine (ClCl) → N=C(CB(O)O)OC(Cl)c1ccc([N+](=O)[O-])cc1 + hydrogen chloride (Cl): chlorination of a saturated carbon | -123 | -122
N=C(CB(O)O)OCc1ccc([N+](=O)[O-])cc1 + 3 hydrogen ([H][H]) → N=C(CB(O)O)OCc1ccc(N)cc1 + 2 water (O): reduction of the nitro group with hydrogen | -463 | -450
N=C(CB(O)O)OCc1ccc([N+](=O)[O-])cc1 + methane (C) → CCB(O)O + N=COCc1ccc([N+](=O)[O-])cc1: exchange of groups with methane | 54 | 39
C=CCC(=N)OCCF + chlorine (ClCl) → C=CCC(=N)OCC(F)Cl + hydrogen chloride (Cl): chlorination of a saturated carbon | -130 | -127
C=CCC(=N)OCCF + hydrogen bromide (Br) → N=C(CCCBr)OCCF: addition of hydrogen bromide to the C=C bond | -70 | -25
C=CCC(=N)OCCF + hydrogen chloride (Cl) → N=C(CCCCl)OCCF: addition of hydrogen chloride to the C=C bond | -65 | -19
C=CCC(=N)OCCF + hydrogen ([H][H]) → C=CCC(N)OCCF: hydrogenation of the C=N bond | -49 | -16
C=CCC(=N)OCCF + bromine (BrBr) → N=C(CC(Br)CBr)OCCF: addition of bromine to the C=C bond | -121 | -72
C=CCC(=N)OCCF + hydrogen ([H][H]) → CCCC(=N)OCCF: hydrogenation of the C=C bond | -127 | -91
C=CCC(=N)OCCF + chlorine (ClCl) → C=CC(Cl)C(=N)OCCF + hydrogen chloride (Cl): chlorination of a saturated carbon | -112 | -109
C=CCC(=N)OCCF + 1,3-butadiene (C=CC=C) → N=C(CC1CC=CCC1)OCCF: Diels-Alder reaction with 1,3-butadiene | -167 | -104
NCC([SiH3])=C=O + chlorine (ClCl) → NC(Cl)C([SiH3])=C=O + hydrogen chloride (Cl): chlorination of a saturated carbon | -144 | -140
CSc1nc(OC(C)=O)cs1 + chlorine (ClCl) → CSc1nc(OC(=O)CCl)cs1 + hydrogen chloride (Cl): chlorination of a saturated carbon | -94 | -91
CSc1nc(OC(C)=O)cs1 + water (O) → acetic acid (CC(=O)O) + CSc1nc(O)cs1: hydrolysis of the C(=O)-O bond | -15 | -20
CSc1nc(OC(C)=O)cs1 + methane (C) → ethane (CC) + CSc1nc(OC=O)cs1: exchange of groups with methane | 43 | 42
CSc1nc(OC(C)=O)cs1 + chlorine (ClCl) → CSc1nc(OC(C)=O)c(Cl)s1 + hydrogen chloride (Cl): chlorination of the aromatic ring | -97 | -96
CSc1nc(OC(C)=O)cs1 + hydrogen peroxide (OO) → CC(=O)Oc1csc(S(C)=O)n1 + water (O): oxidation of the sulfur atom with hydrogen peroxide | -199 | -192
CSc1nc(OC(C)=O)cs1 + nitric acid (O[N+](=O)[O-]) → CSc1nc(OC(C)=O)c([N+](=O)[O-])s1 + water (O): nitration of the aromatic ring with nitric acid | -99 | -92
CSc1nc(OC(C)=O)cs1 + chlorine (ClCl) → CC(=O)Oc1csc(SCCl)n1 + hydrogen chloride (Cl): chlorination of a saturated carbon | -106 | -101
CC(=O)Oc1cnc([N+](=O)[O-])cn1 + water (O) → acetic acid (CC(=O)O) + O=[N+]([O-])c1cnc(O)cn1: hydrolysis of the C(=O)-O bond | -34 | -39
CC(=O)Oc1cnc([N+](=O)[O-])cn1 + chlorine (ClCl) → CC(=O)Oc1cnc([N+](=O)[O-])c(Cl)n1 + hydrogen chloride (Cl): chlorination of the aromatic ring | -102 | -100
CC(=O)Oc1cnc([N+](=O)[O-])cn1 + chlorine (ClCl) → O=C(CCl)Oc1cnc([N+](=O)[O-])cn1 + hydrogen chloride (Cl): chlorination of a saturated carbon | -91 | -87
CC(=O)Oc1cnc([N+](=O)[O-])cn1 + nitric acid (O[N+](=O)[O-]) → CC(=O)Oc1ncc([N+](=O)[O-])nc1[N+](=O)[O-] + water (O): nitration of the aromatic ring with nitric acid | -86 | -80
CC(=O)Oc1cnc([N+](=O)[O-])cn1 + methane (C) → ethane (CC) + O=COc1cnc([N+](=O)[O-])cn1: exchange of groups with methane | 47 | 46
CC(=O)Oc1cnc([N+](=O)[O-])cn1 + nitric acid (O[N+](=O)[O-]) → CC(=O)Oc1cnc([N+](=O)[O-])c([N+](=O)[O-])n1 + water (O): nitration of the aromatic ring with nitric acid | -74 | -67
CC(=O)Oc1cnc([N+](=O)[O-])cn1 + chlorine (ClCl) → CC(=O)Oc1ncc([N+](=O)[O-])nc1Cl + hydrogen chloride (Cl): chlorination of the aromatic ring | -117 | -115
CC(=O)Oc1cnc([N+](=O)[O-])cn1 + 3 hydrogen ([H][H]) → CC(=O)Oc1cnc(N)cn1 + 2 water (O): reduction of the nitro group with hydrogen | -498 | -486
C=CC1CCC(CF)CC1 + hydrogen bromide (Br) → FCC1CCC(CCBr)CC1: addition of hydrogen bromide to the C=C bond | -69 | -24
C=CC1CCC(CF)CC1 + chlorine (ClCl) → C=CC1CCC(CF)C(Cl)C1 + hydrogen chloride (Cl): chlorination of a saturated carbon | -132 | -129
C=CC1CCC(CF)CC1 + bromine (BrBr) → FCC1CCC(C(Br)CBr)CC1: addition of bromine to the C=C bond | -118 | -68
C=CC1CCC(CF)CC1 + methane (C) → ethylene (C=C) + CC1CCC(CF)CC1: exchange of groups with methane | 21 | 19
C=CC1CCC(CF)CC1 + hydrogen ([H][H]) → CCC1CCC(CF)CC1: hydrogenation of the C=C bond | -123 | -87
C=CC1CCC(CF)CC1 + water (O) → OCCC1CCC(CF)CC1: addition of water to the C=C bond | -32 | 15
C=CC1CCC(CF)CC1 + 1,3-butadiene (C=CC=C) → FCC1CCC(C2CC=CCC2)CC1: Diels-Alder reaction with 1,3-butadiene | -159 | -96
C=CC1CCC(CF)CC1 + methane (C) → C=CC1CCC(C)CC1 + fluoromethane (CF): exchange of groups with methane | 24 | 20
CN1CCN(c2ccccc2)CC1 + chlorine (ClCl) → CN1CCN(c2ccc(Cl)cc2)CC1 + hydrogen chloride (Cl): chlorination of the aromatic ring | -123 | -121
CN1CCN(c2ccccc2)CC1 + nitric acid (O[N+](=O)[O-]) → CN1CCN(c2cccc([N+](=O)[O-])c2)CC1 + water (O): nitration of the aromatic ring with nitric acid | -132 | -126
CN1CCN(c2ccccc2)CC1 + chlorine (ClCl) → ClCN1CCN(c2ccccc2)CC1 + hydrogen chloride (Cl): chlorination of a saturated carbon | -142 | -139
CN1CCN(c2ccccc2)CC1 + chlorine (ClCl) → CN1CCN(c2ccccc2Cl)CC1 + hydrogen chloride (Cl): chlorination of the aromatic ring | -119 | -116
CN1CCN(c2ccccc2)CC1 + chlorine (ClCl) → CN1CCN(c2ccccc2)CC1Cl + hydrogen chloride (Cl): chlorination of a saturated carbon | -147 | -144
CN1CCN(c2ccccc2)CC1 + nitric acid (O[N+](=O)[O-]) → CN1CCN(c2ccccc2[N+](=O)[O-])CC1 + water (O): nitration of the aromatic ring with nitric acid | -108 | -101
C=Cc1cc(N)oc1NC(C)=O + chlorine (ClCl) → C=Cc1c(NC(C)=O)oc(N)c1Cl + hydrogen chloride (Cl): chlorination of the aromatic ring | -108 | -106
C=Cc1cc(N)oc1NC(C)=O + hydrogen bromide (Br) → CC(=O)Nc1oc(N)cc1C(C)Br: addition of hydrogen bromide to the C=C bond | -68 | -22
C=Cc1cc(N)oc1NC(C)=O + hydrogen chloride (Cl) → CC(=O)Nc1oc(N)cc1CCCl: addition of hydrogen chloride to the C=C bond | -49 | -6
C=Cc1cc(N)oc1NC(C)=O + nitric acid (O[N+](=O)[O-]) → C=Cc1c(NC(C)=O)oc(N)c1[N+](=O)[O-] + water (O): nitration of the aromatic ring with nitric acid | -133 | -125
C=Cc1cc(N)oc1NC(C)=O + methane (C) → C=Cc1cc(N)oc1NC=O + ethane (CC): exchange of groups with methane | 40 | 36
C=Cc1cc(N)oc1NC(C)=O + bromine (BrBr) → CC(=O)Nc1oc(N)cc1C(Br)CBr: addition of bromine to the C=C bond | -111 | -61
C=Cc1cc(N)oc1NC(C)=O + hydrogen ([H][H]) → CCc1cc(N)oc1NC(C)=O: hydrogenation of the C=C bond | -114 | -79
C=Cc1cc(N)oc1NC(C)=O + 1,3-butadiene (C=CC=C) → CC(=O)Nc1oc(N)cc1C1CC=CCC1: Diels-Alder reaction with 1,3-butadiene | -155 | -93
OC(Cc1ccco1)C(O)C(F)(F)F + chlorine (ClCl) → OC(C(F)(F)F)C(O)(Cl)Cc1ccco1 + hydrogen chloride (Cl): chlorination of a saturated carbon | -122 | -117
OC(Cc1ccco1)C(O)C(F)(F)F + methane (C) → CC(F)(F)F + OCC(O)Cc1ccco1: exchange of groups with methane | 5 | -4
OC(Cc1ccco1)C(O)C(F)(F)F → OC(C=Cc1ccco1)C(F)(F)F + water (O): loss of water | 40 | -10
OC(Cc1ccco1)C(O)C(F)(F)F + chlorine (ClCl) → OC(Cc1ccco1)C(O)(Cl)C(F)(F)F + hydrogen chloride (Cl): chlorination of a saturated carbon | -117 | -109
OC(Cc1ccco1)C(O)C(F)(F)F → O=C(Cc1ccco1)C(O)C(F)(F)F + hydrogen ([H][H]): loss of hydrogen from the alcohol | 76 | 39
OC(Cc1ccco1)C(O)C(F)(F)F + chlorine (ClCl) → OC(Cc1occc1Cl)C(O)C(F)(F)F + hydrogen chloride (Cl): chlorination of the aromatic ring | -107 | -104
OC(Cc1ccco1)C(O)C(F)(F)F + methane (C) → CC(O)C(F)(F)F + 2-(2-hydroxyethyl)furan (OCCc1ccco1): exchange of groups with methane | 24 | 10
OC(Cc1ccco1)C(O)C(F)(F)F → O=C(C(O)Cc1ccco1)C(F)(F)F + hydrogen ([H][H]): loss of hydrogen from the alcohol | 105 | 68
Cc1nnc(C=CO)c(N)c1SC1CC1CO + hydrogen chloride (Cl) → Cc1nnc(C(Cl)CO)c(N)c1SC1CC1CO: addition of hydrogen chloride to the C=C bond | -12 | 36
Cc1nnc(C=CO)c(N)c1SC1CC1CO + methane (C) → methanol (CO) + Cc1nnc(C=CO)c(N)c1SC1CC1C: exchange of groups with methane | 25 | 17
Cc1nnc(C=CO)c(N)c1SC1CC1CO + hydrogen bromide (Br) → Cc1nnc(C(Br)CO)c(N)c1SC1CC1CO: addition of hydrogen bromide to the C=C bond | -20 | 30
Cc1nnc(C=CO)c(N)c1SC1CC1CO + chlorine (ClCl) → Cc1nnc(C=CO)c(N)c1SC1CC1(Cl)CO + hydrogen chloride (Cl): chlorination of a saturated carbon | -119 | -113
Cc1nnc(C=CO)c(N)c1SC1CC1CO + water (O) → Cc1nnc(C(O)CO)c(N)c1SC1CC1CO: addition of water to the C=C bond | -4 | 45
Cc1nnc(C=CO)c(N)c1SC1CC1CO + 1,3-butadiene (C=CC=C) → Cc1nnc(C2CC=CCC2O)c(N)c1SC1CC1CO: Diels-Alder reaction with 1,3-butadiene | -124 | -61
Cc1nnc(C=CO)c(N)c1SC1CC1CO + bromine (BrBr) → Cc1nnc(C(Br)C(O)Br)c(N)c1SC1CC1CO: addition of bromine to the C=C bond | -85 | -34
Cc1nnc(C=CO)c(N)c1SC1CC1CO → Cc1nnc(C=CO)c(N)c1SC1CC1C=O + hydrogen ([H][H]): loss of hydrogen from the alcohol | 105 | 66